Bond dissociation enthalpies (calculated, isolated molecules, 298.15 K, ±0.5 kcal/mol)

NC=CC=Cc1ccncc1

bond: radicals formed | bond dissociation enthalpy (kcal/mol)
C-C: [CH]=CN + [CH]=Cc1ccncc1 | 119.9
C-C: [CH]=CC=CN + [c]1ccncc1 | 118.4
C-H: NC=CC=Cc1[c]cncc1 + [H] | 112.3
C-H: N[C]=CC=Cc1ccncc1 + [H] | 107.6
C-H: NC=CC=Cc1c[c]ncc1 + [H] | 107.1
C-H: NC=CC=[C]c1ccncc1 + [H] | 106.7
C-N: [NH2] + [CH]=CC=Cc1ccncc1 | 104.3
C-H: NC=[C]C=Cc1ccncc1 + [H] | 101.9
C-H: NC=C[C]=Cc1ccncc1 + [H] | 99.5
N-H: [NH]C=CC=Cc1ccncc1 + [H] | 79.8

N#Cc1c[nH]c2cc(C=O)ccc12

C-C: [C]#N + O=Cc1ccc2[c]c[nH]c2c1 | 142.2
C-H: N#Cc1[c][nH]c2cc(C=O)ccc12 + [H] | 120.7
C-H: N#Cc1c[nH]c2[c]c(C=O)ccc12 + [H] | 115.1
C-H: N#Cc1c[nH]c2cc(C=O)c[c]c12 + [H] | 114.8
C-H: N#Cc1c[nH]c2cc(C=O)[c]cc12 + [H] | 114.1
C-C: N#Cc1c[nH]c2c[c]ccc12 + [CH]=O | 100.1
N-H: N#CC1=C[N]c2cc(C=O)ccc21 + [H] | 94.6
C-H: N#Cc1c[nH]c2cc([C]=O)ccc12 + [H] | 91.2

CC(=O)C(NC(=O)c1ccccc1)C1CC1

C-H: CC(=O)C(NC(=O)c1cc[c]cc1)C1CC1 + [H] | 112.8
C-H: CC(=O)C(NC(=O)c1c[c]ccc1)C1CC1 + [H] | 112.7
C-H: CC(=O)C(NC(=O)c1[c]cccc1)C1CC1 + [H] | 111.8
C-H: CC(=O)C(NC(=O)c1ccccc1)C1[CH]C1 + [H] | 108.6
N-H: CC(=O)C([N]C(=O)c1ccccc1)C1CC1 + [H] | 107.9
C-H: CC(=O)C(NC(=O)c1ccccc1)[C]1CC1 + [H] | 106.8
C-C: CC(=O)C(N[C]=O)C1CC1 + [c]1ccccc1 | 102.0
C-N: CC(=O)C([NH])C1CC1 + O=[C]c1ccccc1 | 98.7
C-H: [CH2]C(=O)C(NC(=O)c1ccccc1)C1CC1 + [H] | 96.2
C-C: [CH3] + O=[C]C(NC(=O)c1ccccc1)C1CC1 | 87.6
C-N: CC(=O)[CH]C1CC1 + [NH]C(=O)c1ccccc1 | 85.7
C-H: CC(=O)[C](NC(=O)c1ccccc1)C1CC1 + [H] | 83.0
C-C: CC(=O)[CH]NC(=O)c1ccccc1 + [CH]1CC1 | 80.9
C-C: C[C]=O + O=C(N[CH]C1CC1)c1ccccc1 | 77.7

COC(C)NC(=O)c1ccccc1

C-H: COC(C)NC(=O)c1cc[c]cc1 + [H] | 112.9
C-H: COC(C)NC(=O)c1c[c]ccc1 + [H] | 112.8
C-H: COC(C)NC(=O)c1[c]cccc1 + [H] | 110.6
N-H: COC(C)[N]C(=O)c1ccccc1 + [H] | 106.9
C-H: [CH2]C(NC(=O)c1ccccc1)OC + [H] | 103.1
C-C: COC(C)N[C]=O + [c]1ccccc1 | 100.6
C-N: COC(C)[NH] + O=[C]c1ccccc1 | 97.2
C-H: [CH2]OC(C)NC(=O)c1ccccc1 + [H] | 96.9
C-H: CO[C](C)NC(=O)c1ccccc1 + [H] | 96.2
C-N: C[CH]OC + [NH]C(=O)c1ccccc1 | 95.3
C-C: CO[CH]NC(=O)c1ccccc1 + [CH3] | 87.2
C-O: [CH3] + CC([O])NC(=O)c1ccccc1 | 84.7
C-O: C[O] + C[CH]NC(=O)c1ccccc1 | 84.4

C#Cc1cccc(CCS)c1

C-C: [C]#C + SCCc1c[c]ccc1 | 139.7
C-H: [C]#Cc1cccc(CCS)c1 + [H] | 130.8
C-H: C#Cc1[c]ccc(CCS)c1 + [H] | 114.2
C-H: C#Cc1[c]c(CCS)ccc1 + [H] | 113.7
C-H: C#Cc1c[c]cc(CCS)c1 + [H] | 112.9
C-H: C#Cc1cc[c]c(CCS)c1 + [H] | 112.8
C-C: C#Cc1c[c]ccc1 + [CH2]CS | 102.9
C-H: C#Cc1cccc(C[CH]S)c1 + [H] | 94.0
C-H: C#Cc1cccc([CH]CS)c1 + [H] | 88.1
S-H: C#Cc1cccc(CC[S])c1 + [H] | 87.8
C-S: C#Cc1cccc(C[CH2])c1 + [SH] | 75.7
C-C: C#Cc1cccc([CH2])c1 + [CH2]S | 72.2

OCCC1CC2SNCC2S1

O-H: [O]CCC1CC2SNCC2S1 + [H] | 104.9
C-H: OC[CH]C1CC2SNCC2S1 + [H] | 98.1
C-H: OCCC1CC2SN[CH]C2S1 + [H] | 97.7
C-H: OCCC1[CH]C2SNCC2S1 + [H] | 97.3
C-H: O[CH]CC1CC2SNCC2S1 + [H] | 95.5
C-H: OCCC1CC2SNC[C]2S1 + [H] | 95.2
C-O: [OH] + [CH2]CC1CC2SNCC2S1 | 94.6
C-H: OCCC1C[C]2SNCC2S1 + [H] | 94.0
C-H: OCC[C]1CC2SNCC2S1 + [H] | 91.4
C-C: [CH2]O + [CH2]C1CC2SNCC2S1 | 86.3
C-C: [CH2]CO + [CH]1CC2SNCC2S1 | 83.5
N-H: OCCC1CC2S[N]CC2S1 + [H] | 82.3

C=CC(Br)CCc1ccccc1

C-H: C=CC(Br)CCc1cc[c]cc1 + [H] | 112.9
C-H: C=CC(Br)CCc1c[c]ccc1 + [H] | 112.5
C-H: C=CC(Br)CCc1[c]cccc1 + [H] | 112.4
C-H: [CH]=CC(Br)CCc1ccccc1 + [H] | 112.0
C-H: C=[C]C(Br)CCc1ccccc1 + [H] | 108.9
C-C: [CH2]CC(Br)C=C + [c]1ccccc1 | 104.0
C-C: [CH]=C + Br[CH]CCc1ccccc1 | 100.3
C-H: C=CC(Br)[CH]Cc1ccccc1 + [H] | 96.2
C-H: C=CC(Br)C[CH]c1ccccc1 + [H] | 88.9
C-H: C=C[C](Br)CCc1ccccc1 + [H] | 84.2
C-C: C=C[CH]Br + [CH2]Cc1ccccc1 | 77.7
C-C: [CH2]C(Br)C=C + [CH2]c1ccccc1 | 76.7
C-Br: C=C[CH]CCc1ccccc1 + [Br] | 58.5

NCNC(=O)NCC(F)(F)F

C-F: NCNC(=O)NC[C](F)F + [F] | 128.1
N-H: NC[N]C(=O)NCC(F)(F)F + [H] | 103.9
N-H: NCNC(=O)[N]CC(F)(F)F + [H] | 103.3
N-H: [NH]CNC(=O)NCC(F)(F)F + [H] | 102.6
C-N: [NH]CN + O=[C]NCC(F)(F)F | 96.5
C-N: NCN[C]=O + [NH]CC(F)(F)F | 95.6
C-H: NCNC(=O)N[CH]C(F)(F)F + [H] | 94.2
C-C: [CH2]NC(=O)NCN + F[C](F)F | 93.9
C-H: N[CH]NC(=O)NCC(F)(F)F + [H] | 92.9
C-N: [NH]C(=O)NCN + [CH2]C(F)(F)F | 92.4
C-N: [CH2]N + [NH]C(=O)NCC(F)(F)F | 89.0
C-N: [NH2] + [CH2]NC(=O)NCC(F)(F)F | 84.3